Conformers, computed (gas phase, atoms numbered as in the SMILES, hydrogens last, ±0.1 kcal/mol)

**C#C/C(=N/c1cc(C#C)cc(CC)c1)c1ccncn1**

conformer	shape	relative energy (kcal/mol)
1	C3-N4-C5-C6 127°; C10-C11-C12-C13 -95°; C2-C3-C15-C16 126°	0.00
2	C3-N4-C5-C6 -127°; C10-C11-C12-C13 103°; C2-C3-C15-C16 -126°	0.01
3	C3-N4-C5-C6 -125°; C10-C11-C12-C13 -90°; C2-C3-C15-C16 -128°	0.46
4	C3-N4-C5-C6 57°; C10-C11-C12-C13 -88°; C2-C3-C15-C16 -128°	0.62
5	C3-N4-C5-C6 -57°; C10-C11-C12-C13 -93°; C2-C3-C15-C16 129°	0.68

**C#C/C(=N\c1cc(C#C)cc(CC)c1)c1ccncn1**

conformer	shape	relative energy (kcal/mol)
1	C3-N4-C5-C6 131°; C10-C11-C12-C13 -98°; C2-C3-C15-C16 -173°	0.00
2	C3-N4-C5-C6 55°; C10-C11-C12-C13 -87°; C2-C3-C15-C16 -179°	0.07
3	C3-N4-C5-C6 -54°; C10-C11-C12-C13 -86°; C2-C3-C15-C16 -179°	0.13
4	C3-N4-C5-C6 -91°; C10-C11-C12-C13 -89°; C2-C3-C15-C16 179°	0.74
5	C3-N4-C5-C6 -54°; C10-C11-C12-C13 -171°; C2-C3-C15-C16 -178°	0.85

**ONc1ccc2nnoc2c1C[C@H](O)C(F)(F)F**

conformer	shape	relative energy (kcal/mol)
1	H19-O1-N2-C3 -122°; O1-N2-C3-C4 14°; C10-C11-C12-C13 -91°; C11-C12-C13-O14 -67°; C12-C13-O14-H26 173°; hydrogen bond N2-H···O14 2.08 Å	0.00
2	H19-O1-N2-C3 120°; O1-N2-C3-C4 -14°; C10-C11-C12-C13 100°; C11-C12-C13-O14 59°; C12-C13-O14-H26 179°; hydrogen bond N2-H···O14 2.00 Å	1.71
3	H19-O1-N2-C3 -114°; O1-N2-C3-C4 -130°; C10-C11-C12-C13 -111°; C11-C12-C13-O14 -73°; C12-C13-O14-H26 59°; hydrogen bond O1-H···O14 2.17 Å	3.11
4	H19-O1-N2-C3 -46°; O1-N2-C3-C4 158°; C10-C11-C12-C13 -80°; C11-C12-C13-O14 -63°; C12-C13-O14-H26 175°; hydrogen bond O1-H···O14 1.89 Å	4.09